Bond lengths and angles, calculated (gas phase, atoms numbered as in the SMILES, hydrogens last)

**OC/C=N\CS**

bond	length (Å)
O1-C2	1.418
C2-C3	1.509
C3=N4	1.275
N4-C5	1.452
C5-S6	1.820

angle	value (degrees)
O1-C2-C3	109.9
C2-C3-N4	128.3
C3-N4-C5	119.2
N4-C5-S6	112.9

**CO[C@H]1N[C@H](C)CN1C(=O)O[C@H]1C[C@H](C(C)(C)C)CO1**

bond	length (Å)
C1-O2	1.418
O2-C3	1.410
C3-N4	1.436
N4-C5	1.470
C5-C6	1.512
C5-C7	1.524
C7-N8	1.461
N8-C9	1.357
C9=O10	1.214
C9-O11	1.346
O11-C12	1.451
C12-C13	1.512
C13-C14	1.534
C14-C15	1.539
C15-C16	1.528
C15-C17	1.528
C15-C18	1.529
C14-C19	1.541
C19-O20	1.436
N8-C3	1.449
O20-C12	1.380

angle	value (degrees)
C1-O2-C3	113.3
O2-C3-N4	109.0
O2-C3-N8	112.8
N4-C3-N8	102.2
C3-N4-C5	105.6
N4-C5-C6	111.9
N4-C5-C7	100.9
C6-C5-C7	113.9
C5-C7-N8	102.1
C7-N8-C9	123.8
C7-N8-C3	111.0
C9-N8-C3	120.9
N8-C9-O10	125.1
N8-C9-O11	110.6